# Calculated geometry (gas phase, Å, at the energy minimum)

22
C6H12ClNOS
C -1.8473 -2.6286 0.1393
H 2.6589 3.6268 1.3557
N -1.3416 -1.7342 -0.8839
H -1.7643 -2.2003 1.1478
H -3.1347 -0.7126 -1.1215
H 0.5717 -2.5123 -0.8481
H 1.7718 1.3573 2.0595
H -1.2924 -3.5652 0.1130
S 0.7272 -0.7332 0.7184
H -1.7022 0.1399 -1.7267
H 0.5083 2.4640 1.5117
C 1.3846 1.8924 1.1941
H -2.0200 0.0677 0.0163
O 0.6544 1.2808 -0.9956
H 2.0716 3.2914 -0.2905
C -2.0872 -0.4897 -0.9285
C 2.4157 2.8497 0.6388
C 0.9033 0.9233 0.1310
H -2.8959 -2.8430 -0.0579
Cl 3.9368 1.9880 0.2727
C 0.0685 -1.5492 -0.8167
H 0.4128 -0.9129 -1.6287

Structure: CN(C)CSC(=O)CCCl

19
C9H7NOS
H -0.0158 -2.3740 -1.8666
C 2.4807 1.7036 2.8737
C 2.2443 1.0958 1.8593
S -1.0106 0.4729 -2.0910
H -2.6091 2.2745 -1.7117
O 2.3016 -1.4450 -1.5173
C -2.2227 1.3689 -1.2768
C -1.8595 -0.4258 0.1409
H -1.9807 -1.0426 1.0187
H -0.2293 -2.5601 -0.1136
C 1.4206 -1.3477 -0.6992
C -0.9720 -0.7248 -0.8542
H 2.6871 2.2195 3.7787
N 1.6250 -0.7863 0.5796
C 1.9735 0.4395 0.6192
H 2.0757 1.0383 -0.2865
H -3.3341 1.1748 0.5601
C 0.0086 -1.8560 -0.9103
C -2.5833 0.7744 -0.1030

Structure: C#C/C=N/C(=O)Cc1cccs1